Computed reaction thermochemistry (gas phase, 298.15 K, machine-learned potential, ±3 kJ/mol)

reaction                                                                                type                                                 ΔH (kJ/mol)
CSCC=NCC(C)C + methane, C -> isobutane, CC(C)C + CN=CCSC                                exchange of groups with methane                      19
CSCC=NCC(C)C + hydrogen peroxide, OO -> CC(C)CN=CCS(C)=O + water, O                     oxidation of the sulfur atom with hydrogen peroxide  -212
C=CC(SC=COc1ccccc1)C1CC1 + water, O -> OCCC(SC=COc1ccccc1)C1CC1                         addition of water to the C=C bond                    -32
C=CC(SC=COc1ccccc1)C1CC1 + methane, C -> ethylene, C=C + CC(SC=COc1ccccc1)C1CC1         exchange of groups with methane                      25
NCc1cc(=O)cco1 + methane, C -> methylamine, CN + Cc1cc(=O)cco1                          exchange of groups with methane                      14
NCc1cc(=O)cco1 + nitric acid, O[N+](=O)[O-] -> NCc1cc(=O)cc([N+](=O)[O-])o1 + water, O  nitration of the aromatic ring with nitric acid      -97
C#CCCCOP(=O)(O)O + methane, C -> acetylene, C#C + CCCCOP(=O)(O)O                        exchange of groups with methane                      35
C#CCCCOP(=O)(O)O + methane, C -> propyne, C#CC + CCCOP(=O)(O)O                          exchange of groups with methane                      14
OCc1csc(O)n1 -> O=Cc1csc(O)n1 + hydrogen, [H][H]                                        loss of hydrogen from the alcohol                    68
OCc1csc(O)n1 + nitric acid, O[N+](=O)[O-] -> O=[N+]([O-])c1sc(O)nc1CO + water, O        nitration of the aromatic ring with nitric acid      -106
CSC=CC1CC1S(C)(=O)=O + hydrogen chloride, Cl -> CSCC(Cl)C1CC1S(C)(=O)=O                 addition of hydrogen chloride to the C=C bond        -55
CSC=CC1CC1S(C)(=O)=O + hydrogen bromide, Br -> CSC(Br)CC1CC1S(C)(=O)=O                  addition of hydrogen bromide to the C=C bond         -62
C=C(C=CC)C(C)C + water, O -> C=C(C(C)C)C(O)CC                                           addition of water to the C=C bond                    -25
C=C(C=CC)C(C)C + water, O -> CC=CC(CO)C(C)C                                             addition of water to the C=C bond                    -21